## Bond dissociation enthalpies (computed, isolated molecules, 298.15 K, ±0.02 eV)

### NC(=O)c1ccc(C(F)(F)F)[nH]1

bond: radicals formed, bond dissociation enthalpy (eV)
- N-H: NC(=O)C1=CC=C(C(F)(F)F)[N]1 + hydrogen atom ([H]), 4.188
- C-N: amino radical ([NH2]) + O=[C]c1ccc(C(F)(F)F)[nH]1, 4.363
- C-C: N[C]=O + FC(F)(F)c1cc[c][nH]1, 4.832
- N-H: [NH]C(=O)c1ccc(C(F)(F)F)[nH]1 + hydrogen atom ([H]), 4.838
- C-C: NC(=O)c1cc[c][nH]1 + F[C](F)F, 5.024
- C-F: NC(=O)c1ccc([C](F)F)[nH]1 + fluorine atom ([F]), 5.141
- C-H: NC(=O)c1[c]cc(C(F)(F)F)[nH]1 + hydrogen atom ([H]), 5.164
- C-H: NC(=O)c1c[c]c(C(F)(F)F)[nH]1 + hydrogen atom ([H]), 5.224

### CN(C)C(=O)CS(C)=O

- C-S: [CH2]C(=O)N(C)C + C[S]=O, 2.255
- C-S: CN(C)C(=O)C[S]=O + methyl radical ([CH3]), 2.445
- C-C: CN(C)[C]=O + [CH2]S(C)=O, 3.722
- C-N: methyl radical ([CH3]) + C[N]C(=O)CS(C)=O, 3.854
- C-H: [CH2]N(C)C(=O)CS(C)=O + hydrogen atom ([H]), 4.032
- C-N: C[N]C + CS(=O)C[C]=O, 4.051
- C-H: CN(C)C(=O)[CH]S(C)=O + hydrogen atom ([H]), 4.200
- C-H: [CH2]S(=O)CC(=O)N(C)C + hydrogen atom ([H]), 4.426

### CCc1cc(S(C)(=O)=O)on1

- C-S: CCc1cc([S](=O)=O)on1 + methyl radical ([CH3]), 3.216
- C-C: methyl radical ([CH3]) + [CH2]c1cc(S(C)(=O)=O)on1, 3.538
- C-S: CCc1c[c]on1 + C[S](=O)=O, 3.562
- C-H: C[CH]c1cc(S(C)(=O)=O)on1 + hydrogen atom ([H]), 3.905
- C-H: [CH2]Cc1cc(S(C)(=O)=O)on1 + hydrogen atom ([H]), 4.424
- C-H: [CH2]S(=O)(=O)c1cc(CC)no1 + hydrogen atom ([H]), 4.539
- C-C: ethyl radical ([CH2]C) + CS(=O)(=O)c1c[c]no1, 4.768
- C-H: CCc1[c]c(S(C)(=O)=O)on1 + hydrogen atom ([H]), 5.312

### Nc1ccc2ccc(-c3ccccc3)nc2c1

- N-H: [NH]c1ccc2ccc(-c3ccccc3)nc2c1 + hydrogen atom ([H]), 3.942
- C-N: amino radical ([NH2]) + [c]1ccc2ccc(-c3ccccc3)nc2c1, 4.551
- C-H: Nc1ccc2ccc(-c3[c]cccc3)nc2c1 + hydrogen atom ([H]), 4.822
- C-H: Nc1ccc2c[c]c(-c3ccccc3)nc2c1 + hydrogen atom ([H]), 4.848
- C-H: Nc1ccc2[c]cc(-c3ccccc3)nc2c1 + hydrogen atom ([H]), 4.862
- C-H: Nc1ccc2ccc(-c3c[c]ccc3)nc2c1 + hydrogen atom ([H]), 4.874
- C-H: Nc1c[c]c2ccc(-c3ccccc3)nc2c1 + hydrogen atom ([H]), 4.889
- C-H: Nc1ccc2ccc(-c3cc[c]cc3)nc2c1 + hydrogen atom ([H]), 4.889
- C-C: Nc1ccc2cc[c]nc2c1 + phenyl radical ([c]1ccccc1), 4.901
- C-H: Nc1[c]cc2ccc(-c3ccccc3)nc2c1 + hydrogen atom ([H]), 4.915
- C-H: Nc1[c]c2nc(-c3ccccc3)ccc2cc1 + hydrogen atom ([H]), 5.016

### COC(=O)c1ccsc1

- C-O: methyl radical ([CH3]) + [O]C(=O)c1ccsc1, 3.822
- C-H: [CH2]OC(=O)c1ccsc1 + hydrogen atom ([H]), 4.300
- C-O: methoxy radical (C[O]) + O=[C]c1ccsc1, 4.359
- C-C: CO[C]=O + [c]1ccsc1, 4.802
- C-H: COC(=O)c1[c]csc1 + hydrogen atom ([H]), 5.065
- C-H: COC(=O)c1c[c]sc1 + hydrogen atom ([H]), 5.121
- C-H: COC(=O)c1[c]scc1 + hydrogen atom ([H]), 5.157

### O=C(O)c1ccc2cc(Cl)oc2c1

- C-Cl: O=C(O)c1ccc2c[c]oc2c1 + chlorine atom ([Cl]), 4.387
- C-C: O=[C]O + Clc1cc2cc[c]cc2o1, 4.667
- C-O: O=[C]c1ccc2cc(Cl)oc2c1 + hydroxyl radical ([OH]), 4.751
- O-H: [O]C(=O)c1ccc2cc(Cl)oc2c1 + hydrogen atom ([H]), 4.755
- C-H: O=C(O)c1c[c]c2cc(Cl)oc2c1 + hydrogen atom ([H]), 4.948
- C-H: O=C(O)c1[c]cc2cc(Cl)oc2c1 + hydrogen atom ([H]), 4.964
- C-H: O=C(O)c1[c]c2oc(Cl)cc2cc1 + hydrogen atom ([H]), 5.053
- C-H: O=C(O)c1ccc2[c]c(Cl)oc2c1 + hydrogen atom ([H]), 5.275

### C#CC(C)=Cc1ccco1

- C-H: C#CC([CH2])=Cc1ccco1 + hydrogen atom ([H]), 3.642
- C-C: C#C[C]=Cc1ccco1 + methyl radical ([CH3]), 4.059
- C-H: C#CC(C)=[C]c1ccco1 + hydrogen atom ([H]), 4.634
- C-H: C#CC(C)=Cc1[c]cco1 + hydrogen atom ([H]), 5.185
- C-H: C#CC(C)=Cc1cc[c]o1 + hydrogen atom ([H]), 5.192
- C-H: C#CC(C)=Cc1c[c]co1 + hydrogen atom ([H]), 5.194
- C-H: [C]#CC(C)=Cc1ccco1 + hydrogen atom ([H]), 5.387
- C-C: [CH]=C(C)C#C + [c]1ccco1, 5.585
- C-C: [C]#C + C[C]=Cc1ccco1, 5.951